**Enthalpies of homolysis of C=CC(C)C#N (calculated, isolated molecules, 298.15 K, ±1.8 kJ/mol)**

bond: radicals formed; enthalpy of homolysis (kJ/mol)
C-C: vinyl radical, [CH]=C + C[CH]C#N; 383.0
C-C: C=C[CH]C#N + methyl radical, [CH3]; 296.0
C-C: C=C[CH]C + [C]#N; 436.5
C-H: [CH]=CC(C)C#N + hydrogen atom, [H]; 469.3
C-H: C=[C]C(C)C#N + hydrogen atom, [H]; 459.2
C-H: C=C[C](C)C#N + hydrogen atom, [H]; 331.6
C-H: [CH2]C(C#N)C=C + hydrogen atom, [H]; 433.4